**Conformers of Cc1ccc([C@@H]2C=CCC[C@@H]2CF)cc1, calculated (gas phase, atoms numbered as in the SMILES, hydrogens last, machine-learned potential, ±0.1 kcal/mol)**

| conformer | shape | energy above the lowest (kcal/mol) |
| --- | --- | --- |
| 1 | C4-C5-C6-C7 37°; C10-C11-C12-F13 176° | 0.00 |
| 2 | C4-C5-C6-C7 -140°; C10-C11-C12-F13 65° | 0.66 |
| 3 | C4-C5-C6-C7 32°; C10-C11-C12-F13 54° | 1.32 |
| 4 | C4-C5-C6-C7 41°; C10-C11-C12-F13 -49° | 2.76 |
| 5 | C4-C5-C6-C7 -144°; C10-C11-C12-F13 -66° | 2.95 |